Computed electron affinities of radicals (isolated molecules, 298.15 K, from a machine-learned potential, ±0.02 eV)

{"radical": "O=CCOC(=O)[C](O)Cl", "anion": "O=CCOC(=O)[C-](O)Cl", "electron_affinity_ev": 1.892}
{"radical": "O=C[CH]OC(=O)C(O)Cl", "anion": "O=C[CH-]OC(=O)C(O)Cl", "electron_affinity_ev": 2.475}